## Geometry and vibrations of O=S(=O)(c1cncnn1)N(B(O)O)c1csc2nnccc12, C9H7BN6O4S2 (computed, gas phase, Å, at the energy minimum)

29
O=S(=O)(c1cncnn1)N(B(O)O)c1csc2nnccc12 C9H7BN6O4S2
O 2.782 -0.353 -1.258
S 2.177 0.575 -0.364
O 2.911 1.704 0.109
C 1.660 -0.391 1.036
C 2.033 -1.727 1.173
N 1.629 -2.407 2.235
C 0.873 -1.714 3.092
N 0.490 -0.441 2.985
N 0.901 0.236 1.919
N 0.765 1.121 -0.978
B 0.286 2.514 -0.866
O -0.954 2.708 -1.380
O 0.988 3.524 -0.322
C -0.106 0.110 -1.490
C 0.120 -0.585 -2.637
S -1.081 -1.769 -2.982
C -1.948 -1.337 -1.540
N -3.078 -1.943 -1.189
N -3.662 -1.551 -0.069
C -3.107 -0.570 0.665
C -1.934 0.095 0.344
C -1.306 -0.308 -0.827
H 2.641 -2.224 0.430
H 0.520 -2.231 3.973
H -1.222 3.626 -1.310
H 1.850 3.245 0.008
H 0.965 -0.461 -3.293
H -3.659 -0.321 1.559
H -1.536 0.875 0.978

Vibrational wavenumbers, cm⁻¹: 18, 24, 50, 54, 71, 82, 113, 154, 170, 192, 212, 220, 280, 295, 328, 330, 341, 366, 376, 399, 412, 442, 470, 508, 517, 524, 539, 581, 591, 631, 641, 652, 665, 682, 730, 766, 777, 785, 795, 830, 838, 860, 909, 945, 988, 1012, 1015, 1040, 1051, 1054, 1078, 1082, 1107, 1108, 1148, 1168, 1176, 1197, 1212, 1226, 1242, 1348, 1378, 1386, 1394, 1403, 1439, 1449, 1504, 1536, 1547, 1590, 1591, 1611, 3198, 3209, 3212, 3217, 3249, 3761, 3872
Zero-point energy: 490.3 kJ/mol
Entropy at 298.15 K (vibrations below 60 cm^-1 counted as 60): 579.7 J/(mol K)
Rotational constants (GHz): 0.327, 0.249, 0.207